Computed proton affinities (isolated molecules, 298.15 K, from a machine-learned potential, ±1.8 kJ/mol)

**COC(=O)OCCN**

ion formed        atom  proton affinity (kJ/mol)
COC(=O)OCC[NH3+]  N     938

**COC(=O)OCCl**

ion formed       atom  proton affinity (kJ/mol)
COC(=[OH+])OCCl  O     804
COC(=O)[OH+]CCl  O     712
C[OH+]C(=O)OCCl  O     711

**COC(=O)OCF**

ion formed      atom  proton affinity (kJ/mol)
COC(=[OH+])OCF  O     800
C[OH+]C(=O)OCF  O     708
COC(=O)[OH+]CF  O     706

**COC(=O)OCN**

ion formed       atom  proton affinity (kJ/mol)
COC(=O)OC[NH3+]  N     886
COC(=[OH+])OCN   O     860